# Weakest bonds of unstable molecules, computed (isolated molecules, 298.15 K, machine-learned potential, ±0.5 kcal/mol)

| molecule | weakest bond | bond dissociation enthalpy (kcal/mol) |
| --- | --- | --- |
| OOCCBr | O-O | 44.2 |
| NC1COC(N[N+](=O)[O-])C1 | N-N | 52.9 |
| CC(O[N+](=O)[O-])c1ccc(Cl)cc1 | N-O | 42.3 |
| CS(=O)(=O)CO[N+](=O)[O-] | N-O | 39.0 |
| O=C(O)C=CCOO | O-O | 43.9 |
| C=CCCOOC(C)=O | O-O | 36.4 |